## Calculated bond strengths (isolated molecules, 298.15 K, some bonds left out, ±0.6 kcal/mol)

### C#Cc1cccc(C(=O)NCC=O)c1

{"bond": "C-C", "radicals_formed": "[C]#C + O=CCNC(=O)c1c[c]ccc1", "bond_dissociation_enthalpy_kcal_per_mol": 139.6}
{"bond": "C-H", "radicals_formed": "[C]#Cc1cccc(C(=O)NCC=O)c1 + [H]", "bond_dissociation_enthalpy_kcal_per_mol": 131.2}
{"bond": "C-H", "radicals_formed": "C#Cc1[c]ccc(C(=O)NCC=O)c1 + [H]", "bond_dissociation_enthalpy_kcal_per_mol": 114.2}
{"bond": "C-H", "radicals_formed": "C#Cc1c[c]cc(C(=O)NCC=O)c1 + [H]", "bond_dissociation_enthalpy_kcal_per_mol": 113.0}
{"bond": "C-H", "radicals_formed": "C#Cc1[c]c(C(=O)NCC=O)ccc1 + [H]", "bond_dissociation_enthalpy_kcal_per_mol": 112.4}
{"bond": "C-H", "radicals_formed": "C#Cc1cc[c]c(C(=O)NCC=O)c1 + [H]", "bond_dissociation_enthalpy_kcal_per_mol": 111.6}
{"bond": "N-H", "radicals_formed": "C#Cc1cccc(C(=O)[N]CC=O)c1 + [H]", "bond_dissociation_enthalpy_kcal_per_mol": 108.9}
{"bond": "C-C", "radicals_formed": "C#Cc1c[c]ccc1 + O=[C]NCC=O", "bond_dissociation_enthalpy_kcal_per_mol": 102.1}
{"bond": "C-N", "radicals_formed": "C#Cc1cccc([C]=O)c1 + [NH]CC=O", "bond_dissociation_enthalpy_kcal_per_mol": 97.7}
{"bond": "C-H", "radicals_formed": "C#Cc1cccc(C(=O)NC[C]=O)c1 + [H]", "bond_dissociation_enthalpy_kcal_per_mol": 91.4}
{"bond": "C-N", "radicals_formed": "C#Cc1cccc(C([NH])=O)c1 + [CH2]C=O", "bond_dissociation_enthalpy_kcal_per_mol": 88.6}
{"bond": "C-H", "radicals_formed": "C#Cc1cccc(C(=O)N[CH]C=O)c1 + [H]", "bond_dissociation_enthalpy_kcal_per_mol": 79.9}
{"bond": "C-C", "radicals_formed": "C#Cc1cccc(C(=O)N[CH2])c1 + [CH]=O", "bond_dissociation_enthalpy_kcal_per_mol": 77.5}

### C#Cc1cccc(C(=O)NCCC)c1

{"bond": "C-C", "radicals_formed": "[C]#C + CCCNC(=O)c1c[c]ccc1", "bond_dissociation_enthalpy_kcal_per_mol": 139.7}
{"bond": "C-H", "radicals_formed": "[C]#Cc1cccc(C(=O)NCCC)c1 + [H]", "bond_dissociation_enthalpy_kcal_per_mol": 131.1}
{"bond": "C-H", "radicals_formed": "C#Cc1[c]ccc(C(=O)NCCC)c1 + [H]", "bond_dissociation_enthalpy_kcal_per_mol": 114.2}
{"bond": "C-H", "radicals_formed": "C#Cc1c[c]cc(C(=O)NCCC)c1 + [H]", "bond_dissociation_enthalpy_kcal_per_mol": 113.0}
{"bond": "C-H", "radicals_formed": "C#Cc1[c]c(C(=O)NCCC)ccc1 + [H]", "bond_dissociation_enthalpy_kcal_per_mol": 111.9}
{"bond": "C-H", "radicals_formed": "C#Cc1cc[c]c(C(=O)NCCC)c1 + [H]", "bond_dissociation_enthalpy_kcal_per_mol": 111.3}
{"bond": "N-H", "radicals_formed": "C#Cc1cccc(C(=O)[N]CCC)c1 + [H]", "bond_dissociation_enthalpy_kcal_per_mol": 106.3}
{"bond": "C-H", "radicals_formed": "C#Cc1cccc(C(=O)NCC[CH2])c1 + [H]", "bond_dissociation_enthalpy_kcal_per_mol": 101.4}
{"bond": "C-C", "radicals_formed": "C#Cc1c[c]ccc1 + CCCN[C]=O", "bond_dissociation_enthalpy_kcal_per_mol": 101.1}
{"bond": "C-H", "radicals_formed": "C#Cc1cccc(C(=O)NC[CH]C)c1 + [H]", "bond_dissociation_enthalpy_kcal_per_mol": 99.2}
{"bond": "C-N", "radicals_formed": "C#Cc1cccc([C]=O)c1 + CCC[NH]", "bond_dissociation_enthalpy_kcal_per_mol": 96.7}
{"bond": "C-N", "radicals_formed": "C#Cc1cccc(C([NH])=O)c1 + [CH2]CC", "bond_dissociation_enthalpy_kcal_per_mol": 95.1}
{"bond": "C-H", "radicals_formed": "C#Cc1cccc(C(=O)N[CH]CC)c1 + [H]", "bond_dissociation_enthalpy_kcal_per_mol": 92.9}
{"bond": "C-C", "radicals_formed": "C#Cc1cccc(C(=O)NC[CH2])c1 + [CH3]", "bond_dissociation_enthalpy_kcal_per_mol": 90.4}
{"bond": "C-C", "radicals_formed": "C#Cc1cccc(C(=O)N[CH2])c1 + [CH2]C", "bond_dissociation_enthalpy_kcal_per_mol": 82.6}

### C#Cc1cccc(C(=O)NCN(C)C)c1

{"bond": "C-C", "radicals_formed": "[C]#C + CN(C)CNC(=O)c1c[c]ccc1", "bond_dissociation_enthalpy_kcal_per_mol": 139.7}
{"bond": "C-H", "radicals_formed": "[C]#Cc1cccc(C(=O)NCN(C)C)c1 + [H]", "bond_dissociation_enthalpy_kcal_per_mol": 131.0}
{"bond": "C-H", "radicals_formed": "C#Cc1[c]ccc(C(=O)NCN(C)C)c1 + [H]", "bond_dissociation_enthalpy_kcal_per_mol": 114.2}
{"bond": "C-H", "radicals_formed": "C#Cc1c[c]cc(C(=O)NCN(C)C)c1 + [H]", "bond_dissociation_enthalpy_kcal_per_mol": 113.0}
{"bond": "C-H", "radicals_formed": "C#Cc1cc[c]c(C(=O)NCN(C)C)c1 + [H]", "bond_dissociation_enthalpy_kcal_per_mol": 111.9}
{"bond": "C-H", "radicals_formed": "C#Cc1[c]c(C(=O)NCN(C)C)ccc1 + [H]", "bond_dissociation_enthalpy_kcal_per_mol": 111.8}
{"bond": "N-H", "radicals_formed": "C#Cc1cccc(C(=O)[N]CN(C)C)c1 + [H]", "bond_dissociation_enthalpy_kcal_per_mol": 106.3}
{"bond": "C-C", "radicals_formed": "C#Cc1c[c]ccc1 + CN(C)CN[C]=O", "bond_dissociation_enthalpy_kcal_per_mol": 100.7}
{"bond": "C-N", "radicals_formed": "C#Cc1cccc([C]=O)c1 + CN(C)C[NH]", "bond_dissociation_enthalpy_kcal_per_mol": 97.3}
{"bond": "C-H", "radicals_formed": "C#Cc1cccc(C(=O)N[CH]N(C)C)c1 + [H]", "bond_dissociation_enthalpy_kcal_per_mol": 92.5}
{"bond": "C-H", "radicals_formed": "C#Cc1cccc(C(=O)NCN([CH2])C)c1 + [H]", "bond_dissociation_enthalpy_kcal_per_mol": 92.0}
{"bond": "C-N", "radicals_formed": "C#Cc1cccc(C([NH])=O)c1 + [CH2]N(C)C", "bond_dissociation_enthalpy_kcal_per_mol": 89.4}
{"bond": "C-N", "radicals_formed": "C#Cc1cccc(C(=O)NC[N]C)c1 + [CH3]", "bond_dissociation_enthalpy_kcal_per_mol": 79.7}
{"bond": "C-N", "radicals_formed": "C#Cc1cccc(C(=O)N[CH2])c1 + C[N]C", "bond_dissociation_enthalpy_kcal_per_mol": 75.6}

### C#Cc1cccc(C(=O)NCNC(C)=O)c1

{"bond": "C-C", "radicals_formed": "[C]#C + CC(=O)NCNC(=O)c1c[c]ccc1", "bond_dissociation_enthalpy_kcal_per_mol": 139.6}
{"bond": "C-H", "radicals_formed": "[C]#Cc1cccc(C(=O)NCNC(C)=O)c1 + [H]", "bond_dissociation_enthalpy_kcal_per_mol": 131.4}
{"bond": "C-H", "radicals_formed": "C#Cc1[c]c(C(=O)NCNC(C)=O)ccc1 + [H]", "bond_dissociation_enthalpy_kcal_per_mol": 116.1}
{"bond": "C-H", "radicals_formed": "C#Cc1[c]ccc(C(=O)NCNC(C)=O)c1 + [H]", "bond_dissociation_enthalpy_kcal_per_mol": 114.2}
{"bond": "C-H", "radicals_formed": "C#Cc1c[c]cc(C(=O)NCNC(C)=O)c1 + [H]", "bond_dissociation_enthalpy_kcal_per_mol": 113.2}
{"bond": "C-H", "radicals_formed": "C#Cc1cc[c]c(C(=O)NCNC(C)=O)c1 + [H]", "bond_dissociation_enthalpy_kcal_per_mol": 111.7}
{"bond": "N-H", "radicals_formed": "C#Cc1cccc(C(=O)[N]CNC(C)=O)c1 + [H]", "bond_dissociation_enthalpy_kcal_per_mol": 109.4}
{"bond": "C-C", "radicals_formed": "C#Cc1c[c]ccc1 + CC(=O)NCN[C]=O", "bond_dissociation_enthalpy_kcal_per_mol": 102.3}
{"bond": "C-N", "radicals_formed": "C#Cc1cccc([C]=O)c1 + CC(=O)NC[NH]", "bond_dissociation_enthalpy_kcal_per_mol": 99.4}
{"bond": "C-N", "radicals_formed": "C#Cc1cccc(C(=O)NC[NH])c1 + C[C]=O", "bond_dissociation_enthalpy_kcal_per_mol": 99.0}
{"bond": "C-H", "radicals_formed": "C#Cc1cccc(C(=O)NCNC([CH2])=O)c1 + [H]", "bond_dissociation_enthalpy_kcal_per_mol": 98.3}
{"bond": "C-N", "radicals_formed": "C#Cc1cccc(C(=O)N[CH2])c1 + CC([NH])=O", "bond_dissociation_enthalpy_kcal_per_mol": 93.4}
{"bond": "C-N", "radicals_formed": "C#Cc1cccc(C([NH])=O)c1 + [CH2]NC(C)=O", "bond_dissociation_enthalpy_kcal_per_mol": 92.9}
{"bond": "C-H", "radicals_formed": "C#Cc1cccc(C(=O)N[CH]NC(C)=O)c1 + [H]", "bond_dissociation_enthalpy_kcal_per_mol": 91.1}
{"bond": "C-C", "radicals_formed": "C#Cc1cccc(C(=O)NCN[C]=O)c1 + [CH3]", "bond_dissociation_enthalpy_kcal_per_mol": 89.5}

### C#Cc1cccc(C(=O)NCOC(C)=O)c1

{"bond": "C-C", "radicals_formed": "[C]#C + CC(=O)OCNC(=O)c1c[c]ccc1", "bond_dissociation_enthalpy_kcal_per_mol": 139.6}
{"bond": "C-H", "radicals_formed": "[C]#Cc1cccc(C(=O)NCOC(C)=O)c1 + [H]", "bond_dissociation_enthalpy_kcal_per_mol": 131.3}
{"bond": "C-H", "radicals_formed": "C#Cc1[c]ccc(C(=O)NCOC(C)=O)c1 + [H]", "bond_dissociation_enthalpy_kcal_per_mol": 114.2}
{"bond": "C-H", "radicals_formed": "C#Cc1c[c]cc(C(=O)NCOC(C)=O)c1 + [H]", "bond_dissociation_enthalpy_kcal_per_mol": 113.1}
{"bond": "C-H", "radicals_formed": "C#Cc1[c]c(C(=O)NCOC(C)=O)ccc1 + [H]", "bond_dissociation_enthalpy_kcal_per_mol": 112.3}
{"bond": "C-H", "radicals_formed": "C#Cc1cc[c]c(C(=O)NCOC(C)=O)c1 + [H]", "bond_dissociation_enthalpy_kcal_per_mol": 111.6}
{"bond": "N-H", "radicals_formed": "C#Cc1cccc(C(=O)[N]COC(C)=O)c1 + [H]", "bond_dissociation_enthalpy_kcal_per_mol": 109.2}
{"bond": "C-C", "radicals_formed": "C#Cc1c[c]ccc1 + CC(=O)OCN[C]=O", "bond_dissociation_enthalpy_kcal_per_mol": 101.9}
{"bond": "C-O", "radicals_formed": "C#Cc1cccc(C(=O)NC[O])c1 + C[C]=O", "bond_dissociation_enthalpy_kcal_per_mol": 101.1}
{"bond": "C-N", "radicals_formed": "C#Cc1cccc([C]=O)c1 + CC(=O)OC[NH]", "bond_dissociation_enthalpy_kcal_per_mol": 98.8}
{"bond": "C-H", "radicals_formed": "C#Cc1cccc(C(=O)NCOC([CH2])=O)c1 + [H]", "bond_dissociation_enthalpy_kcal_per_mol": 98.5}
{"bond": "C-N", "radicals_formed": "C#Cc1cccc(C([NH])=O)c1 + [CH2]OC(C)=O", "bond_dissociation_enthalpy_kcal_per_mol": 98.1}
{"bond": "C-H", "radicals_formed": "C#Cc1cccc(C(=O)N[CH]OC(C)=O)c1 + [H]", "bond_dissociation_enthalpy_kcal_per_mol": 97.7}
{"bond": "C-C", "radicals_formed": "C#Cc1cccc(C(=O)NCO[C]=O)c1 + [CH3]", "bond_dissociation_enthalpy_kcal_per_mol": 95.2}
{"bond": "C-O", "radicals_formed": "C#Cc1cccc(C(=O)N[CH2])c1 + CC([O])=O", "bond_dissociation_enthalpy_kcal_per_mol": 85.8}

### C#Cc1cccc(C(=O)NCSC)c1

{"bond": "C-C", "radicals_formed": "[C]#C + CSCNC(=O)c1c[c]ccc1", "bond_dissociation_enthalpy_kcal_per_mol": 139.5}
{"bond": "C-H", "radicals_formed": "[C]#Cc1cccc(C(=O)NCSC)c1 + [H]", "bond_dissociation_enthalpy_kcal_per_mol": 131.2}
{"bond": "C-H", "radicals_formed": "C#Cc1[c]ccc(C(=O)NCSC)c1 + [H]", "bond_dissociation_enthalpy_kcal_per_mol": 114.1}
{"bond": "C-H", "radicals_formed": "C#Cc1c[c]cc(C(=O)NCSC)c1 + [H]", "bond_dissociation_enthalpy_kcal_per_mol": 113.1}
{"bond": "C-H", "radicals_formed": "C#Cc1[c]c(C(=O)NCSC)ccc1 + [H]", "bond_dissociation_enthalpy_kcal_per_mol": 111.9}
{"bond": "C-H", "radicals_formed": "C#Cc1cc[c]c(C(=O)NCSC)c1 + [H]", "bond_dissociation_enthalpy_kcal_per_mol": 111.3}
{"bond": "N-H", "radicals_formed": "C#Cc1cccc(C(=O)[N]CSC)c1 + [H]", "bond_dissociation_enthalpy_kcal_per_mol": 105.6}
{"bond": "C-C", "radicals_formed": "C#Cc1c[c]ccc1 + CSCN[C]=O", "bond_dissociation_enthalpy_kcal_per_mol": 101.3}
{"bond": "C-N", "radicals_formed": "C#Cc1cccc([C]=O)c1 + CSC[NH]", "bond_dissociation_enthalpy_kcal_per_mol": 96.8}
{"bond": "C-H", "radicals_formed": "C#Cc1cccc(C(=O)NCS[CH2])c1 + [H]", "bond_dissociation_enthalpy_kcal_per_mol": 94.7}
{"bond": "C-H", "radicals_formed": "C#Cc1cccc(C(=O)N[CH]SC)c1 + [H]", "bond_dissociation_enthalpy_kcal_per_mol": 91.5}
{"bond": "C-N", "radicals_formed": "C#Cc1cccc(C([NH])=O)c1 + [CH2]SC", "bond_dissociation_enthalpy_kcal_per_mol": 88.0}
{"bond": "C-S", "radicals_formed": "C#Cc1cccc(C(=O)NC[S])c1 + [CH3]", "bond_dissociation_enthalpy_kcal_per_mol": 75.1}
{"bond": "C-S", "radicals_formed": "C#Cc1cccc(C(=O)N[CH2])c1 + C[S]", "bond_dissociation_enthalpy_kcal_per_mol": 67.1}

### C=CCNC(=O)c1cccc(-c2ccccc2)c1

{"bond": "C-C", "radicals_formed": "C=CCNC(=O)c1c[c]ccc1 + [c]1ccccc1", "bond_dissociation_enthalpy_kcal_per_mol": 118.3}
{"bond": "C-H", "radicals_formed": "C=CCNC(=O)c1cccc(-c2cc[c]cc2)c1 + [H]", "bond_dissociation_enthalpy_kcal_per_mol": 113.0}
{"bond": "C-H", "radicals_formed": "C=CCNC(=O)c1cccc(-c2[c]cccc2)c1 + [H]", "bond_dissociation_enthalpy_kcal_per_mol": 112.8}
{"bond": "C-H", "radicals_formed": "C=CCNC(=O)c1c[c]cc(-c2ccccc2)c1 + [H]", "bond_dissociation_enthalpy_kcal_per_mol": 112.8}
{"bond": "C-H", "radicals_formed": "C=CCNC(=O)c1cc[c]c(-c2ccccc2)c1 + [H]", "bond_dissociation_enthalpy_kcal_per_mol": 112.7}
{"bond": "C-H", "radicals_formed": "C=CCNC(=O)c1cccc(-c2c[c]ccc2)c1 + [H]", "bond_dissociation_enthalpy_kcal_per_mol": 112.7}
{"bond": "C-H", "radicals_formed": "C=CCNC(=O)c1[c]ccc(-c2ccccc2)c1 + [H]", "bond_dissociation_enthalpy_kcal_per_mol": 111.2}
{"bond": "C-H", "radicals_formed": "[CH]=CCNC(=O)c1cccc(-c2ccccc2)c1 + [H]", "bond_dissociation_enthalpy_kcal_per_mol": 111.0}
{"bond": "C-H", "radicals_formed": "C=CCNC(=O)c1[c]c(-c2ccccc2)ccc1 + [H]", "bond_dissociation_enthalpy_kcal_per_mol": 110.7}
{"bond": "C-H", "radicals_formed": "C=[C]CNC(=O)c1cccc(-c2ccccc2)c1 + [H]", "bond_dissociation_enthalpy_kcal_per_mol": 109.3}
{"bond": "N-H", "radicals_formed": "C=CC[N]C(=O)c1cccc(-c2ccccc2)c1 + [H]", "bond_dissociation_enthalpy_kcal_per_mol": 106.7}
{"bond": "C-C", "radicals_formed": "C=CCN[C]=O + [c]1cccc(-c2ccccc2)c1", "bond_dissociation_enthalpy_kcal_per_mol": 101.2}
{"bond": "C-N", "radicals_formed": "C=CC[NH] + O=[C]c1cccc(-c2ccccc2)c1", "bond_dissociation_enthalpy_kcal_per_mol": 96.6}
{"bond": "C-C", "radicals_formed": "[CH]=C + [CH2]NC(=O)c1cccc(-c2ccccc2)c1", "bond_dissociation_enthalpy_kcal_per_mol": 93.4}
{"bond": "C-N", "radicals_formed": "[CH2]C=C + [NH]C(=O)c1cccc(-c2ccccc2)c1", "bond_dissociation_enthalpy_kcal_per_mol": 79.6}
{"bond": "C-H", "radicals_formed": "C=C[CH]NC(=O)c1cccc(-c2ccccc2)c1 + [H]", "bond_dissociation_enthalpy_kcal_per_mol": 79.1}

### C=CCNC(=O)c1cccc(C(=O)O)c1

{"bond": "C-H", "radicals_formed": "C=CCNC(=O)c1cc[c]c(C(=O)O)c1 + [H]", "bond_dissociation_enthalpy_kcal_per_mol": 114.1}
{"bond": "C-H", "radicals_formed": "C=CCNC(=O)c1c[c]cc(C(=O)O)c1 + [H]", "bond_dissociation_enthalpy_kcal_per_mol": 113.2}
{"bond": "C-H", "radicals_formed": "C=CCNC(=O)c1[c]c(C(=O)O)ccc1 + [H]", "bond_dissociation_enthalpy_kcal_per_mol": 112.7}
{"bond": "C-H", "radicals_formed": "C=CCNC(=O)c1[c]ccc(C(=O)O)c1 + [H]", "bond_dissociation_enthalpy_kcal_per_mol": 111.6}
{"bond": "C-H", "radicals_formed": "[CH]=CCNC(=O)c1cccc(C(=O)O)c1 + [H]", "bond_dissociation_enthalpy_kcal_per_mol": 111.5}
{"bond": "O-H", "radicals_formed": "C=CCNC(=O)c1cccc(C([O])=O)c1 + [H]", "bond_dissociation_enthalpy_kcal_per_mol": 109.9}
{"bond": "C-O", "radicals_formed": "C=CCNC(=O)c1cccc([C]=O)c1 + [OH]", "bond_dissociation_enthalpy_kcal_per_mol": 109.9}
{"bond": "C-H", "radicals_formed": "C=[C]CNC(=O)c1cccc(C(=O)O)c1 + [H]", "bond_dissociation_enthalpy_kcal_per_mol": 109.1}
{"bond": "C-C", "radicals_formed": "C=CCNC(=O)c1c[c]ccc1 + O=[C]O", "bond_dissociation_enthalpy_kcal_per_mol": 107.0}
{"bond": "N-H", "radicals_formed": "C=CC[N]C(=O)c1cccc(C(=O)O)c1 + [H]", "bond_dissociation_enthalpy_kcal_per_mol": 106.7}
{"bond": "C-C", "radicals_formed": "C=CCN[C]=O + O=C(O)c1c[c]ccc1", "bond_dissociation_enthalpy_kcal_per_mol": 101.5}
{"bond": "C-N", "radicals_formed": "C=CC[NH] + O=[C]c1cccc(C(=O)O)c1", "bond_dissociation_enthalpy_kcal_per_mol": 97.3}
{"bond": "C-C", "radicals_formed": "[CH]=C + [CH2]NC(=O)c1cccc(C(=O)O)c1", "bond_dissociation_enthalpy_kcal_per_mol": 93.2}
{"bond": "C-N", "radicals_formed": "[CH2]C=C + [NH]C(=O)c1cccc(C(=O)O)c1", "bond_dissociation_enthalpy_kcal_per_mol": 80.2}
{"bond": "C-H", "radicals_formed": "C=C[CH]NC(=O)c1cccc(C(=O)O)c1 + [H]", "bond_dissociation_enthalpy_kcal_per_mol": 79.1}